# Heats of reaction, computed (gas phase, 298.15 K, ±0.6 kcal/mol)

{"reaction": "COC(=N)CS(C)(=O)=O + chlorine (ClCl) -> COC(=N)CS(=O)(=O)CCl + hydrogen chloride (Cl)", "type": "chlorination of a saturated carbon", "heat_of_reaction_kcal_per_mol": -22.6}
{"reaction": "COC(=N)CS(C)(=O)=O + methane (C) -> COC(C)=N + dimethyl sulfone (CS(C)(=O)=O)", "type": "exchange of groups with methane", "heat_of_reaction_kcal_per_mol": 0.6}
{"reaction": "COC(=N)CS(C)(=O)=O + chlorine (ClCl) -> CS(=O)(=O)CC(=N)OCCl + hydrogen chloride (Cl)", "type": "chlorination of a saturated carbon", "heat_of_reaction_kcal_per_mol": -29.0}
{"reaction": "COC(=N)CS(C)(=O)=O + methane (C) -> CCS(C)(=O)=O + COC=N", "type": "exchange of groups with methane", "heat_of_reaction_kcal_per_mol": 5.7}
{"reaction": "COC(=N)CS(C)(=O)=O + hydrogen ([H][H]) -> COC(N)CS(C)(=O)=O", "type": "hydrogenation of the C=N bond", "heat_of_reaction_kcal_per_mol": -15.1}
{"reaction": "C#CN1CCNCC1 + hydrogen ([H][H]) -> C=CN1CCNCC1", "type": "hydrogenation of the C#C bond to C=C", "heat_of_reaction_kcal_per_mol": -47.2}
{"reaction": "C#CN1CCNCC1 + chlorine (ClCl) -> C#CN1CCNC(Cl)C1 + hydrogen chloride (Cl)", "type": "chlorination of a saturated carbon", "heat_of_reaction_kcal_per_mol": -33.7}
{"reaction": "C#CN1CCNCC1 + chlorine (ClCl) -> C#CN1CCNCC1Cl + hydrogen chloride (Cl)", "type": "chlorination of a saturated carbon", "heat_of_reaction_kcal_per_mol": -29.5}
{"reaction": "Sc1coc(S)n1 + chlorine (ClCl) -> Sc1nc(S)c(Cl)o1 + hydrogen chloride (Cl)", "type": "chlorination of the aromatic ring", "heat_of_reaction_kcal_per_mol": -24.9}
{"reaction": "Sc1coc(S)n1 + nitric acid (O[N+](=O)[O-]) -> O=[N+]([O-])c1oc(S)nc1S + water (O)", "type": "nitration of the aromatic ring with nitric acid", "heat_of_reaction_kcal_per_mol": -25.2}
{"reaction": "methylsulfinylcyclopentane (CS(=O)C1CCCC1) + chlorine (ClCl) -> O=S(CCl)C1CCCC1 + hydrogen chloride (Cl)", "type": "chlorination of a saturated carbon", "heat_of_reaction_kcal_per_mol": -25.5}
{"reaction": "methylsulfinylcyclopentane (CS(=O)C1CCCC1) + chlorine (ClCl) -> CS(=O)C1(Cl)CCCC1 + hydrogen chloride (Cl)", "type": "chlorination of a saturated carbon", "heat_of_reaction_kcal_per_mol": -30.6}
{"reaction": "COCNC[N+](=O)[O-] + 3 hydrogen ([H][H]) -> COCNCN + 2 water (O)", "type": "reduction of the nitro group with hydrogen", "heat_of_reaction_kcal_per_mol": -102.5}
{"reaction": "COCNC[N+](=O)[O-] + chlorine (ClCl) -> O=[N+]([O-])CNCOCCl + hydrogen chloride (Cl)", "type": "chlorination of a saturated carbon", "heat_of_reaction_kcal_per_mol": -32.1}
{"reaction": "COCNC[N+](=O)[O-] + chlorine (ClCl) -> COC(Cl)NC[N+](=O)[O-] + hydrogen chloride (Cl)", "type": "chlorination of a saturated carbon", "heat_of_reaction_kcal_per_mol": -31.6}
{"reaction": "C1CC2CCSC2CO1 + hydrogen peroxide (OO) -> O=S1CCC2CCOCC21 + water (O)", "type": "oxidation of the sulfur atom with hydrogen peroxide", "heat_of_reaction_kcal_per_mol": -50.7}
{"reaction": "C1CC2CCSC2CO1 + chlorine (ClCl) -> ClC12CCOCC1SCC2 + hydrogen chloride (Cl)", "type": "chlorination of a saturated carbon", "heat_of_reaction_kcal_per_mol": -32.1}
{"reaction": "C1CC2CCSC2CO1 + chlorine (ClCl) -> ClC1CC2CCSC2CO1 + hydrogen chloride (Cl)", "type": "chlorination of a saturated carbon", "heat_of_reaction_kcal_per_mol": -33.8}